Electron affinities of radicals (calculated, isolated molecules, 298.15 K, machine-learned potential, ±0.4 kcal/mol):

radical,anion,electron affinity (kcal/mol)
CSC=C[CH]C=O,CSC=C[CH-]C=O,46.1